# Bond lengths and angles (calculated, gas phase, atoms numbered as in the SMILES, hydrogens last)

## CC[C@](CCO)(C(=O)O[C@@H]1S[C@@H]1C(C)(C)C)c1nccc(N)n1

| bond | length (Å) |
| --- | --- |
| C1-C2 | 1.522 |
| C2-C3 | 1.538 |
| C3-C4 | 1.537 |
| C4-C5 | 1.512 |
| C5-O6 | 1.424 |
| C3-C7 | 1.526 |
| C7=O8 | 1.197 |
| C7-O9 | 1.361 |
| O9-C10 | 1.391 |
| C10-S11 | 1.814 |
| S11-C12 | 1.831 |
| C12-C13 | 1.525 |
| C13-C14 | 1.531 |
| C13-C15 | 1.529 |
| C13-C16 | 1.526 |
| C3-C17 | 1.524 |
| C17:N18 | 1.327 |
| N18:C19 | 1.345 |
| C19:C20 | 1.374 |
| C20:C21 | 1.405 |
| C21-N22 | 1.363 |
| C21:N23 | 1.330 |
| C12-C10 | 1.474 |
| N23:C17 | 1.336 |

| angle | value (degrees) |
| --- | --- |
| C1-C2-C3 | 114.0 |
| C2-C3-C4 | 113.2 |
| C2-C3-C7 | 107.9 |
| C2-C3-C17 | 108.8 |
| C4-C3-C7 | 110.8 |
| C4-C3-C17 | 110.3 |
| C7-C3-C17 | 105.6 |
| C3-C4-C5 | 114.7 |
| C4-C5-O6 | 108.3 |
| C3-C7-O8 | 126.8 |
| C3-C7-O9 | 109.8 |
| O8-C7-O9 | 123.3 |
| C7-O9-C10 | 115.0 |
| O9-C10-S11 | 118.6 |

## CC(C)(C)c1ccc(C(=O)OO)cc1

| bond | length (Å) |
| --- | --- |
| C1-C2 | 1.533 |
| C2-C3 | 1.526 |
| C2-C4 | 1.533 |
| C2-C5 | 1.524 |
| C5:C6 | 1.401 |
| C6:C7 | 1.385 |
| C7:C8 | 1.396 |
| C8-C9 | 1.475 |
| C9=O10 | 1.210 |
| C9-O11 | 1.349 |
| O11-O12 | 1.435 |
| C8:C13 | 1.390 |
| C13:C14 | 1.390 |
| C14:C5 | 1.396 |

| angle | value (degrees) |
| --- | --- |
| C1-C2-C3 | 108.4 |
| C1-C2-C4 | 109.4 |
| C1-C2-C5 | 109.2 |
| C3-C2-C4 | 108.3 |
| C3-C2-C5 | 112.2 |
| C4-C2-C5 | 109.3 |
| C2-C5-C6 | 119.5 |
| C2-C5-C14 | 122.7 |
| C6-C5-C14 | 117.8 |
| C5-C6-C7 | 121.6 |
| C6-C7-C8 | 119.6 |
| C7-C8-C9 | 122.4 |
| C7-C8-C13 | 119.7 |
| C9-C8-C13 | 117.9 |

## ON[C@]1(C(F)F)C[C@@H](Oc2ccccc2)CN1

| bond | length (Å) |
| --- | --- |
| O1-N2 | 1.434 |
| N2-C3 | 1.462 |
| C3-C4 | 1.520 |
| C4-F5 | 1.360 |
| C4-F6 | 1.360 |
| C3-C7 | 1.547 |
| C7-C8 | 1.533 |
| C8-O9 | 1.423 |
| O9-C10 | 1.363 |
| C10:C11 | 1.392 |
| C11:C12 | 1.395 |
| C12:C13 | 1.386 |
| C13:C14 | 1.394 |
| C14:C15 | 1.384 |
| C8-C16 | 1.521 |
| C16-N17 | 1.466 |
| N17-C3 | 1.458 |
| C15:C10 | 1.396 |

| angle | value (degrees) |
| --- | --- |
| O1-N2-C3 | 109.2 |
| N2-C3-C4 | 111.6 |
| N2-C3-C7 | 106.9 |
| N2-C3-N17 | 107.3 |
| C4-C3-C7 | 113.0 |
| C4-C3-N17 | 110.0 |
| C7-C3-N17 | 107.8 |
| C3-C4-F5 | 108.9 |
| C3-C4-F6 | 110.0 |
| F5-C4-F6 | 107.2 |
| C3-C7-C8 | 104.1 |
| C7-C8-O9 | 111.3 |
| C7-C8-C16 | 103.0 |
| O9-C8-C16 | 105.6 |

## Clc1ccc(C[SiH2]c2cccs2)cc1

| bond | length (Å) |
| --- | --- |
| Cl1-C2 | 1.733 |
| C2:C3 | 1.388 |
| C3:C4 | 1.389 |
| C4:C5 | 1.396 |
| C5-C6 | 1.501 |
| C6-Si7 | 1.881 |
| Si7-C8 | 1.850 |
| C8:C9 | 1.377 |
| C9:C10 | 1.419 |
| C10:C11 | 1.367 |
| C11:S12 | 1.708 |
| C5:C13 | 1.395 |
| C13:C14 | 1.390 |
| C14:C2 | 1.387 |
| S12:C8 | 1.720 |

| angle | value (degrees) |
| --- | --- |
| Cl1-C2-C3 | 119.6 |
| Cl1-C2-C14 | 119.5 |
| C3-C2-C14 | 120.9 |
| C2-C3-C4 | 119.2 |
| C3-C4-C5 | 121.2 |
| C4-C5-C6 | 120.8 |
| C4-C5-C13 | 118.2 |
| C6-C5-C13 | 120.9 |
| C5-C6-Si7 | 111.0 |
| C6-Si7-C8 | 109.7 |
| Si7-C8-C9 | 126.8 |
| Si7-C8-S12 | 123.1 |
| C9-C8-S12 | 109.7 |
| C8-C9-C10 | 113.7 |

## CN(C)c1cc(CO)on1

| bond | length (Å) |
| --- | --- |
| C1-N2 | 1.452 |
| N2-C3 | 1.451 |
| N2-C4 | 1.375 |
| C4:C5 | 1.431 |
| C5:C6 | 1.351 |
| C6-C7 | 1.488 |
| C7-O8 | 1.417 |
| C6:O9 | 1.342 |
| O9:N10 | 1.404 |
| N10:C4 | 1.317 |

| angle | value (degrees) |
| --- | --- |
| C1-N2-C3 | 114.2 |
| C1-N2-C4 | 115.2 |
| C3-N2-C4 | 116.1 |
| N2-C4-C5 | 127.2 |
| N2-C4-N10 | 121.2 |
| C5-C4-N10 | 111.6 |
| C4-C5-C6 | 103.6 |
| C5-C6-C7 | 133.9 |
| C5-C6-O9 | 110.6 |
| C7-C6-O9 | 115.6 |
| C6-C7-O8 | 112.2 |
| C6-O9-N10 | 108.9 |
| O9-N10-C4 | 105.3 |